Calculated positions (Å), relaxed molecules. Atoms in the order of the SMILES, hydrogens last

# C[S@@](=O)[SiH2]OCc1ccc(N)cc1

{"atoms": ["C", "S", "O", "Si", "O", "C", "C", "C", "C", "C", "N", "C", "C", "H", "H", "H", "H", "H", "H", "H", "H", "H", "H", "H", "H", "H"],
 "positions": [[-0.671, 3.141, 2.997], [-0.135, 3.126, 1.272], [1.185, 2.391, 1.225], [-1.582, 1.607, 0.592], [-1.416, 0.274, 1.495], [-0.265, -0.6, 1.525], [0.154, -1.041, 0.158], [1.205, -0.408, -0.504], [1.565, -0.789, -1.79], [0.88, -1.815, -2.442], [1.203, -2.162, -3.755], [-0.179, -2.446, -1.784], [-0.532, -2.062, -0.5], [-1.668, 3.579, 3.048], [-0.671, 2.128, 3.393], [0.038, 3.761, 3.539], [-2.937, 2.132, 0.831], [-1.28, 1.444, -0.837], [0.55, -0.075, 2.02], [-0.573, -1.449, 2.132], [1.725, 0.404, -0.012], [2.38, -0.286, -2.294], [2.151, -1.955, -4.017], [0.946, -3.1, -4.011], [-0.721, -3.239, -2.283], [-1.351, -2.563, 0.001]]}

# C[Si](C)(C)C[C@@H](N=O)c1ccc([N+](=O)[O-])cc1

{"atoms": ["C", "Si", "C", "C", "C", "C", "N", "O", "C", "C", "C", "C", "N", "O", "O", "C", "C", "H", "H", "H", "H", "H", "H", "H", "H", "H", "H", "H", "H", "H", "H", "H", "H"],
 "positions": [[1.72, 0.396, 2.349], [1.572, 1.202, 0.67], [2.77, 2.626, 0.528], [1.925, -0.045, -0.674], [-0.162, 1.938, 0.494], [-1.323, 1.015, 0.867], [-2.574, 1.826, 0.652], [-3.09, 2.18, 1.681], [-1.418, -0.211, 0.007], [-1.326, -1.477, 0.583], [-1.363, -2.622, -0.202], [-1.509, -2.473, -1.571], [-1.54, -3.676, -2.414], [-1.664, -3.519, -3.619], [-1.44, -4.759, -1.857], [-1.633, -1.23, -2.174], [-1.585, -0.099, -1.375], [1.07, -0.476, 2.433], [1.457, 1.09, 3.149], [2.742, 0.06, 2.523], [2.668, 3.131, -0.434], [3.8, 2.275, 0.61], [2.605, 3.366, 1.312], [1.293, -0.93, -0.589], [2.965, -0.369, -0.618], [1.765, 0.385, -1.664], [-0.212, 2.825, 1.134], [-0.296, 2.29, -0.534], [-1.285, 0.747, 1.924], [-1.217, -1.57, 1.656], [-1.281, -3.609, 0.224], [-1.756, -1.167, -3.244], [-1.68, 0.878, -1.827]]}

# CC#CCC(=O)/C=C/C(F)(F)F

{"atoms": ["C", "C", "C", "C", "C", "O", "C", "C", "C", "F", "F", "F", "H", "H", "H", "H", "H", "H", "H"],
 "positions": [[-1.317, -2.156, 2.617], [-0.167, -1.7, 1.842], [0.79, -1.331, 1.207], [1.913, -0.867, 0.398], [1.456, -0.225, -0.902], [1.956, -0.519, -1.963], [0.383, 0.807, -0.792], [-0.054, 1.431, -1.884], [-1.113, 2.48, -1.848], [-0.658, 3.634, -2.351], [-2.168, 2.117, -2.59], [-1.558, 2.728, -0.616], [-1.565, -3.185, 2.366], [-1.105, -2.106, 3.684], [-2.187, -1.535, 2.412], [2.483, -0.117, 0.952], [2.589, -1.682, 0.145], [-0.021, 1.032, 0.185], [0.347, 1.194, -2.86]]}